Relaxed molecules, calculated positions (Å). Atoms in the order of the SMILES, hydrogens last

CC(=O)C[C@@H]1C(=O)NC(=O)[C@@H]1OC(F)(F)F:

{"atoms": ["C", "C", "O", "C", "C", "C", "O", "N", "C", "O", "C", "O", "C", "F", "F", "F", "H", "H", "H", "H", "H", "H", "H", "H"],
 "positions": [[2.16, -2.12, -0.02], [1.52, -0.76, 0.02], [1.69, 0.01, 0.93], [0.65, -0.39, -1.16], [-0.19, 0.85, -0.93], [0.69, 2.07, -0.62], [1.57, 2.5, -1.31], [0.26, 2.61, 0.58], [-0.63, 1.82, 1.27], [-0.97, 1.95, 2.41], [-1.15, 0.79, 0.26], [-1.23, -0.48, 0.89], [-2.34, -1.19, 0.6], [-2.22, -2.38, 1.16], [-2.49, -1.36, -0.72], [-3.45, -0.61, 1.04], [2.89, -2.22, 0.78], [1.38, -2.88, 0.11], [2.63, -2.3, -0.99], [1.32, -0.2, -2.01], [0.02, -1.24, -1.44], [-0.73, 1.07, -1.85], [0.77, 3.35, 1.03], [-2.15, 1.12, -0.03]]}

Angles: C1–C2–O3 123°, C1–C2–C4 116°, O3–C2–C4 121°, C2–C4–C5 114°, C4–C5–C6 111°, C4–C5–C11 116°, C6–C5–C11 104°, C5–C6–O7 126°, C5–C6–N8 108°, O7–C6–N8 126°, C6–N8–C9 114°, N8–C9–O10 127°, N8–C9–C11 106°, O10–C9–C11 127°, C5–C11–C9 106°, C5–C11–O12 115°, C9–C11–O12 109°, C11–O12–C13 115°, O12–C13–F14 108°, O12–C13–F15 112°, O12–C13–F16 113°, F14–C13–F15 108°, F14–C13–F16 109°, F15–C13–F16 107°

C=C(C#N)CO/C=C/C(C)C:

{"atoms": ["C", "C", "C", "N", "C", "O", "C", "C", "C", "C", "C", "H", "H", "H", "H", "H", "H", "H", "H", "H", "H", "H", "H", "H"],
 "positions": [[2.89, -2.01, 2.31], [2.14, -0.92, 2.5], [2.22, -0.17, 3.72], [2.26, 0.46, 4.69], [1.15, -0.38, 1.5], [1.16, -1.21, 0.36], [0.31, -0.84, -0.64], [-0.52, 0.2, -0.67], [-1.41, 0.47, -1.84], [-2.88, 0.41, -1.44], [-1.09, 1.83, -2.46], [3.58, -2.34, 3.07], [2.82, -2.56, 1.39], [0.15, -0.35, 1.95], [1.43, 0.65, 1.24], [0.39, -1.54, -1.46], [-0.59, 0.88, 0.17], [-1.22, -0.3, -2.59], [-3.13, -0.57, -1.02], [-3.53, 0.6, -2.29], [-3.1, 1.16, -0.68], [-1.73, 2.03, -3.31], [-0.05, 1.88, -2.78], [-1.25, 2.63, -1.72]]}

Angles: C1–C2–C3 121°, C1–C2–C5 124°, C3–C2–C5 114°, C2–C3–N4 178°, C2–C5–O6 109°, C5–O6–C7 115°, O6–C7–C8 128°, C7–C8–C9 122°, C8–C9–C10 111°, C8–C9–C11 111°, C10–C9–C11 110°